**Heats of reaction, computed (isolated molecules, 298.15 K, ±0.04 eV)**

reaction: type | reaction enthalpy (eV) | Gibbs energy of reaction (eV) | log10 K
CC(C)(C)c1ccc(CN)o1 + methane (C) ⇌ isobutane (CC(C)C) + Cc1ccc(CN)o1: exchange of groups with methane | 0.202 | 0.107 | -1.8
CC(=O)Nc1cccc2c(Oc3nccs3)cccc12 + nitric acid (O[N+](=O)[O-]) ⇌ CC(=O)Nc1cccc2c(Oc3nccs3)ccc([N+](=O)[O-])c12 + water (O): nitration of the aromatic ring with nitric acid | -1.053 | -0.972 | 16.4